# Computed reaction energies (isolated molecules, 298.15 K, ±2 to 6 kJ/mol)

reaction: heat of reaction (kJ/mol)
- C#CC1OCC(C(O)CC)(S(C)(=O)=O)CCN1C(=O)c1nncs1 + nitric acid, O[N+](=O)[O-] -> C#CC1OCC(C(O)CC)(S(C)(=O)=O)CCN1C(=O)c1nnc([N+](=O)[O-])s1 + water, O: -77.7
- C#CC1OCC(C(O)CC)(S(C)(=O)=O)CCN1C(=O)c1nncs1 + methane, C -> acetylene, C#C + CCC(O)C1(S(C)(=O)=O)CCN(C(=O)c2nncs2)C(C)OC1: 10.6
- C#CC1OCC(C(O)CC)(S(C)(=O)=O)CCN1C(=O)c1nncs1 -> C#CC1OCC(C=CC)(S(C)(=O)=O)CCN1C(=O)c1nncs1 + water, O: 39.7
- C#CC1OCC(C(O)CC)(S(C)(=O)=O)CCN1C(=O)c1nncs1 -> C#CC1OCC(C(=O)CC)(S(C)(=O)=O)CCN1C(=O)c1nncs1 + hydrogen, [H][H]: 68.0
- C#CC1OCC(C(O)CC)(S(C)(=O)=O)CCN1C(=O)c1nncs1 + chlorine, ClCl -> C#CC1OCC(C(O)CC)(S(C)(=O)=O)CCN1C(=O)c1nnc(Cl)s1 + hydrogen chloride, Cl: -103.6
- C#CC1OCC(C(O)CC)(S(C)(=O)=O)CCN1C(=O)c1nncs1 + methane, C -> C#CC1OCC(CO)(S(C)(=O)=O)CCN1C(=O)c1nncs1 + propane, CCC: 20.2
- C#CC1OCC(C(O)CC)(S(C)(=O)=O)CCN1C(=O)c1nncs1 + chlorine, ClCl -> C#CC1(Cl)OCC(C(O)CC)(S(C)(=O)=O)CCN1C(=O)c1nncs1 + hydrogen chloride, Cl: -96.0
- C#CC1OCC(C(O)CC)(S(C)(=O)=O)CCN1C(=O)c1nncs1 + chlorine, ClCl -> C#CC1OCC(C(O)CC)(S(C)(=O)=O)C(Cl)CN1C(=O)c1nncs1 + hydrogen chloride, Cl: -85.4
- CC(=O)C=CC=N[SiH3] + water, O -> CC(=O)CC(O)C=N[SiH3]: -43.3
- CC(=O)C=CC=N[SiH3] + 1,3-butadiene, C=CC=C -> CC(=O)C1CC=CCC1C=N[SiH3]: -160.6
- CC(=O)C=CC=N[SiH3] + hydrogen, [H][H] -> CC(=O)C=CCN[SiH3]: -96.6
- CC(=O)C=CC=N[SiH3] + methylamine, CN -> CN=C(C)C=CC=N[SiH3] + water, O: -8.8
- CC(=O)C=CC=N[SiH3] + hydrogen chloride, Cl -> CC(=O)C(Cl)CC=N[SiH3]: -51.0
- CC(=O)C=CC=N[SiH3] + hydrogen, [H][H] -> CC(=O)CCC=N[SiH3]: -119.6
- CC(=O)C=CC=N[SiH3] + hydrogen bromide, Br -> CC(=O)CC(Br)C=N[SiH3]: -59.2
- CC(=O)C=CC=N[SiH3] + water, O -> CC(=O)C(O)CC=N[SiH3]: -43.3
- CC(C)(C)CNS(=O)(=O)c1cccc(C#N)c1 + water, O -> CC(C)(C)CNS(=O)(=O)c1cccc(C(N)=O)c1: -80.5
- CC(C)(C)CNS(=O)(=O)c1cccc(C#N)c1 + methane, C -> hydrogen cyanide, C#N + Cc1cccc(S(=O)(=O)NCC(C)(C)C)c1: 28.7
- CC(C)(C)CNS(=O)(=O)c1cccc(C#N)c1 + chlorine, ClCl -> CC(C)(C)CNS(=O)(=O)c1cc(C#N)ccc1Cl + hydrogen chloride, Cl: -110.3
- CC(C)(C)CNS(=O)(=O)c1cccc(C#N)c1 + chlorine, ClCl -> CC(C)(CCl)CNS(=O)(=O)c1cccc(C#N)c1 + hydrogen chloride, Cl: -123.7
- CC(C)(C)CNS(=O)(=O)c1cccc(C#N)c1 + nitric acid, O[N+](=O)[O-] -> CC(C)(C)CNS(=O)(=O)c1cccc(C#N)c1[N+](=O)[O-] + water, O: -84.3
- CC(C)(C)CNS(=O)(=O)c1cccc(C#N)c1 + chlorine, ClCl -> CC(C)(C)C(Cl)NS(=O)(=O)c1cccc(C#N)c1 + hydrogen chloride, Cl: -132.6
- CC(C)(C)CNS(=O)(=O)c1cccc(C#N)c1 + chlorine, ClCl -> CC(C)(C)CNS(=O)(=O)c1ccc(Cl)c(C#N)c1 + hydrogen chloride, Cl: -112.5
- CC(C)(C)CNS(=O)(=O)c1cccc(C#N)c1 + nitric acid, O[N+](=O)[O-] -> CC(C)(C)CNS(=O)(=O)c1cc(C#N)cc([N+](=O)[O-])c1 + water, O: -109.4